# Computed reaction energies (gas phase, 298.15 K, ±3 kJ/mol)

{"reaction": "CC(=O)OCCCCS + chlorine (ClCl) ⇌ CC(=O)OCCC(Cl)CS + hydrogen chloride (Cl)", "type": "chlorination of a saturated carbon", "delta_h_kj_per_mol": -130.0, "gibbs_energy_of_reaction_kj_per_mol": -129.2}